# Bonds broken and formed, calculated (gas phase, 298.15 K, bond dissociation enthalpies in kcal/mol, ±0.5 kcal/mol)

O=CCOC(=O)C(O)Br + Br -> O=C(OCBr)C(O)Br + C=O: ΔH 12.5 kcal/mol
  broken: C-C in O=CCOC(=O)C(O)Br 81.1, Br-H in Br 87.2
  formed: C-Br in O=C(OCBr)C(O)Br 67.7, C-H in C=O 88.1